Proton affinity by substituent (computed, isolated molecules, 298.15 K, ±2 kJ/mol)

substituent	molecule	product	proton affinity (kJ/mol)
bromo	Brc1cccc(C2CC2)n1	Brc1cccc(C2CC2)[nH+]1	926
methoxy	COc1cccc(C2CC2)n1	COc1cccc(C2CC2)[nH+]1	950
hydroxymethyl	OCc1cccc(C2CC2)n1	OCc1cccc(C2CC2)[nH+]1	969
isopropyl	CC(C)c1cccc(C2CC2)n1	CC(C)c1cccc(C2CC2)[nH+]1	975
dimethylamino	CN(C)c1cccc(C2CC2)n1	CN(C)c1cccc(C2CC2)[nH+]1	985